Conformers of CN[C@@]1(C(N)=O)CS[C@](N)(C(F)F)[C@@]1(F)S(=O)(=O)c1ccncn1 (calculated, gas phase, atoms numbered as in the SMILES, hydrogens last, ±0.4 kJ/mol):

conformer: shape | relative energy (kJ/mol)
1: C1-N2-C3-C4 -75°; N2-C3-C4-N5 174°; C3-C4-N5-H29 175°; S8-C9-N10-H33 -67°; S8-C9-C11-F12 -49°; hydrogen bond N2-H···O18 2.21 Å; hydrogen bond N10-H···N2 2.21 Å | 0.0
2: C1-N2-C3-C4 -70°; N2-C3-C4-N5 -32°; C3-C4-N5-H29 -31°; S8-C9-N10-H33 47°; S8-C9-C11-F12 68°; hydrogen bond N2-H···N24 2.07 Å; hydrogen bond N10-H···N2 2.24 Å | 8.0
3: C1-N2-C3-C4 -80°; N2-C3-C4-N5 -6°; C3-C4-N5-H29 -170°; S8-C9-N10-H33 -171°; S8-C9-C11-F12 62°; hydrogen bond N2-H···N10 1.97 Å; hydrogen bond N10-H···O18 2.08 Å | 8.2
4: C1-N2-C3-C4 -72°; N2-C3-C4-N5 175°; C3-C4-N5-H29 171°; S8-C9-N10-H33 -56°; S8-C9-C11-F12 175°; hydrogen bond N2-H···N10 2.07 Å | 18.0
5: C1-N2-C3-C4 -130°; N2-C3-C4-N5 -179°; C3-C4-N5-H29 172°; S8-C9-N10-H33 -61°; S8-C9-C11-F12 68°; hydrogen bond N2-H···O6 1.91 Å; hydrogen bond N10-H···N24 2.24 Å | 23.8